Geometry (computed, gas phase, Å, at the energy minimum)

O/N=C/[C@H]1C[C@H]2SCO[C@H]12, C6H9NO2S:

19
C6H9NO2S
C -1.454 0.424 -0.691
H 0.215 1.861 -0.959
H -0.803 -2.248 -2.462
C 1.581 0.477 1.036
H -0.934 2.387 0.306
C -0.492 1.535 -0.198
H -0.453 0.283 1.621
O 3.346 0.547 2.348
O -0.839 -1.827 -0.430
C -0.327 -0.521 -0.423
H 3.494 0.507 3.295
C -1.495 -1.915 -1.690
H -2.202 0.294 0.092
H 2.315 0.545 0.234
C 0.138 0.407 0.715
H -2.331 -2.599 -1.589
S -2.125 -0.205 -2.231
H 0.414 -0.418 -1.227
N 1.951 0.464 2.254

Rotational constants (GHz): 3.220, 0.538, 0.484

O/N=C\[C@H]1C[C@H]2SCO[C@H]12, C6H9NO2S:

19
C6H9NO2S
C -1.448 -1.319 0.715
H -1.259 -0.121 -1.044
C 2.851 -0.093 -0.891
H 3.452 -0.628 -0.157
S 2.486 1.617 -0.148
H -0.321 1.058 1.647
N -2.704 -1.400 0.926
O 1.639 -0.791 -1.152
C -0.530 1.156 0.584
C -0.771 -0.263 -0.082
H -4.296 -0.535 0.503
O -3.379 -0.343 0.294
H -1.288 1.909 0.405
H 0.413 1.465 -1.302
C 0.745 1.206 -0.297
H 3.387 0.021 -1.827
H 1.129 -0.554 0.817
C 0.759 -0.285 -0.182
H -0.867 -2.100 1.189

Rotational constants (GHz): 3.147, 0.603, 0.537

O/N=C\[C@H]1C[C@H]2SCO[C@@H]12, C6H9NO2S:

19
C6H9NO2S
H -1.648 0.953 -0.040
C 0.613 0.434 -1.411
H 2.179 -2.580 -0.700
C 0.516 1.221 -0.082
H -1.847 2.317 3.071
H 1.345 0.990 0.582
H 0.384 2.297 -0.151
C -0.363 -0.612 -0.829
H 1.001 -2.552 -2.047
O 0.425 -1.650 -0.282
H -1.136 -1.015 -1.486
N -1.310 0.586 2.644
H 0.219 0.972 -2.269
O -1.564 1.913 2.248
S 2.144 -0.424 -1.828
C -0.760 0.397 0.260
C -0.926 -0.112 1.647
H -0.692 -1.142 1.880
C 1.421 -1.993 -1.208

Rotational constants (GHz): 2.972, 0.674, 0.601